Bond dissociation enthalpies of Fc1nsc(F)n1 (computed, isolated molecules, 298.15 K, machine-learned potential, ±0.4 kcal/mol)

| bond | radicals formed | bond dissociation enthalpy (kcal/mol) |
| --- | --- | --- |
| C-F | [F] + Fc1n[c]ns1 | 128.1 |
| C-F | Fc1n[c]sn1 + [F] | 124.4 |